# Calculated reaction enthalpies from bond strengths (gas phase, 298.15 K, bond dissociation enthalpies in kJ/mol, ±1.8 kJ/mol)

CCCN=[N+]=[N-] + Br -> [N-]=[N+]=NCBr + CC
Broken: C-C in CCCN=[N+]=[N-] 339.2, Br-H in Br 364.7
Formed: C-Br in [N-]=[N+]=NCBr 256.2, C-H in CC 422.8
ΔH = 703.9 - 679.0 = 24.9 kJ/mol